Computed bond lengths and angles (isolated molecules, atoms numbered as in the SMILES, hydrogens last)

CC(C)[C@]12CCC[C@H]1CC[C@@H](Cl)[C@@H]2/C=N/O

bond: length (Å)
C1-C2: 1.529
C2-C3: 1.534
C2-C4: 1.555
C4-C5: 1.536
C5-C6: 1.537
C6-C7: 1.544
C7-C8: 1.537
C8-C9: 1.523
C9-C10: 1.524
C10-C11: 1.514
C11-Cl12: 1.800
C11-C13: 1.529
C13-C14: 1.494
C14=N15: 1.273
N15-O16: 1.406
C8-C4: 1.547
C13-C4: 1.566
C1-H17: 1.088
C1-H18: 1.091
C1-H19: 1.090
C2-H20: 1.094
C3-H21: 1.090
C3-H22: 1.087
C3-H23: 1.090
C5-H24: 1.089
C5-H25: 1.092
C6-H26: 1.088
C6-H27: 1.089
C7-H28: 1.089
C7-H29: 1.090
C8-H30: 1.091
C9-H31: 1.094
C9-H32: 1.092
C10-H33: 1.091
C10-H34: 1.090
C11-H35: 1.090
C13-H36: 1.092
C14-H37: 1.088
O16-H38: 0.959

angle: value (degrees)
C1-C2-C3: 107.1
C1-C2-C4: 113.8
C3-C2-C4: 113.2
C2-C4-C5: 112.6
C2-C4-C8: 114.2
C2-C4-C13: 111.9
C5-C4-C8: 100.8
C5-C4-C13: 109.0
C8-C4-C13: 107.6
C4-C5-C6: 105.8
C5-C6-C7: 105.8
C6-C7-C8: 105.6
C7-C8-C9: 114.9
C7-C8-C4: 104.8

CCO[C@]1(F)CC[C@H]2[C@@H](O1)SC[C@H]2/C=C\c1ccccc1

bond: length (Å)
C1-C2: 1.508
C2-O3: 1.435
O3-C4: 1.361
C4-F5: 1.394
C4-C6: 1.519
C6-C7: 1.523
C7-C8: 1.533
C8-C9: 1.533
C9-O10: 1.429
C9-S11: 1.802
S11-C12: 1.823
C12-C13: 1.530
C13-C14: 1.501
C14=C15: 1.340
C15-C16: 1.476
C16:C17: 1.398
C17:C18: 1.391
C18:C19: 1.390
C19:C20: 1.391
C20:C21: 1.389
O10-C4: 1.391
C21:C16: 1.398
C13-C8: 1.541
C1-H22: 1.089
C1-H23: 1.088
C1-H24: 1.088
C2-H25: 1.090
C2-H26: 1.089
C6-H27: 1.090
C6-H28: 1.087
C7-H29: 1.090
C7-H30: 1.089
C8-H31: 1.094
C9-H32: 1.090
C12-H33: 1.088
C12-H34: 1.089
C13-H35: 1.090
C14-H36: 1.084
C15-H37: 1.085
C17-H38: 1.082
C18-H39: 1.081
C19-H40: 1.081
C20-H41: 1.081
C21-H42: 1.082

angle: value (degrees)
C1-C2-O3: 106.7
C2-O3-C4: 115.6
O3-C4-F5: 109.0
O3-C4-C6: 109.4
O3-C4-O10: 109.5
F5-C4-C6: 108.6
F5-C4-O10: 106.9
C6-C4-O10: 113.4
C4-C6-C7: 109.4
C6-C7-C8: 109.9
C7-C8-C9: 109.8
C7-C8-C13: 115.1
C9-C8-C13: 107.9
C8-C9-O10: 110.1

NCC(=O)C[C@H](O)CF

bond: length (Å)
N1-C2: 1.444
C2-C3: 1.518
C3=O4: 1.215
C3-C5: 1.510
C5-C6: 1.519
C6-O7: 1.413
C6-C8: 1.512
C8-F9: 1.388
N1-H10: 1.012
N1-H11: 1.012
C2-H12: 1.093
C2-H13: 1.093
C5-H14: 1.092
C5-H15: 1.094
C6-H16: 1.095
O7-H17: 0.963
C8-H18: 1.090
C8-H19: 1.088

angle: value (degrees)
N1-C2-C3: 116.3
C2-C3-O4: 121.3
C2-C3-C5: 116.7
O4-C3-C5: 122.0
C3-C5-C6: 112.5
C5-C6-O7: 111.8
C5-C6-C8: 111.6
O7-C6-C8: 105.3
C6-C8-F9: 109.2